**Vibrations (computed, gas phase, harmonic)**

**O=C(O)[C@@H]1CC[C@H]2CCCN[C@@]21[C@@H](O)N1CCCSCC1, C15H26N2O3S**

Harmonic vibrations (cm^-1): 32, 49, 51, 85, 87, 103, 125, 152, 161, 172, 191, 215, 221, 258, 291, 294, 301, 325, 331, 346, 355, 366, 391, 415, 446, 453, 471, 495, 513, 534, 597, 611, 631, 650, 671, 692, 714, 754, 766, 779, 810, 842, 852, 871, 888, 903, 912, 926, 946, 961, 964, 974, 988, 1001, 1022, 1045, 1055, 1062, 1076, 1084, 1097, 1119, 1126, 1138, 1151, 1155, 1168, 1175, 1183, 1194, 1197, 1216, 1219, 1245, 1252, 1259, 1264, 1286, 1297, 1301, 1309, 1314, 1329, 1338, 1345, 1350, 1359, 1374, 1375, 1381, 1385, 1389, 1406, 1410, 1428, 1434, 1441, 1467, 1484, 1485, 1486, 1489, 1494, 1501, 1507, 1511, 1523, 1534, 1817, 2955, 2959, 2971, 3009, 3027, 3034, 3038, 3043, 3045, 3057, 3064, 3064, 3074, 3078, 3078, 3084, 3091, 3098, 3107, 3109, 3119, 3130, 3141, 3534, 3768, 3826
Zero-point energy: 259.5 kcal/mol
Entropy at 298.15 K (vibrations below 60 cm^-1 counted as 60): 600.5 J/(mol K)
Rotational constants (GHz): 0.486, 0.192, 0.174

**CCCN(C=O)Cc1ccc(Cl)cc1, C11H14ClNO**

Harmonic vibrations (cm^-1): 23, 40, 53, 79, 101, 138, 182, 199, 256, 281, 303, 320, 336, 387, 415, 417, 450, 480, 538, 640, 647, 675, 732, 788, 815, 844, 854, 870, 900, 920, 964, 984, 998, 1028, 1037, 1053, 1113, 1118, 1123, 1136, 1198, 1206, 1232, 1264, 1299, 1309, 1323, 1345, 1380, 1386, 1403, 1424, 1427, 1440, 1469, 1473, 1493, 1494, 1507, 1513, 1531, 1622, 1647, 1736, 2992, 3031, 3036, 3045, 3049, 3078, 3093, 3109, 3114, 3124, 3172, 3188, 3211, 3212
Zero-point energy: 145.6 kcal/mol
Entropy at 298.15 K (vibrations below 60 cm^-1 counted as 60): 494.4 J/(mol K)
Rotational constants (GHz): 1.090, 0.324, 0.305

**N#C[C@@H]1COCC[C@@H]1NNC(F)(F)F, C7H10F3N3O**

Harmonic vibrations (cm^-1): 41, 41, 74, 91, 128, 145, 196, 234, 257, 294, 369, 387, 422, 440, 480, 495, 551, 586, 611, 655, 675, 710, 738, 804, 856, 874, 900, 934, 953, 992, 1036, 1061, 1085, 1143, 1159, 1175, 1194, 1220, 1229, 1236, 1268, 1291, 1311, 1322, 1344, 1356, 1382, 1402, 1408, 1426, 1487, 1493, 1501, 1513, 1566, 2286, 2991, 2996, 3039, 3054, 3074, 3105, 3124, 3127, 3496, 3510
Zero-point energy: 116.3 kcal/mol
Entropy at 298.15 K (vibrations below 60 cm^-1 counted as 60): 473.1 J/(mol K)
Rotational constants (GHz): 1.359, 0.360, 0.329

**N#C[C@@H]1COCC[C@H]1NNC(F)(F)F, C7H10F3N3O**

Harmonic vibrations (cm^-1): 42, 44, 73, 94, 120, 148, 206, 232, 261, 340, 359, 392, 434, 452, 465, 497, 544, 548, 583, 592, 644, 718, 724, 816, 871, 898, 908, 926, 974, 1023, 1033, 1055, 1098, 1124, 1167, 1176, 1189, 1200, 1215, 1235, 1269, 1302, 1315, 1331, 1343, 1352, 1371, 1398, 1409, 1425, 1487, 1496, 1505, 1516, 1563, 2286, 2990, 2993, 3039, 3061, 3072, 3115, 3123, 3127, 3508, 3520
Zero-point energy: 116.3 kcal/mol
Entropy at 298.15 K (vibrations below 60 cm^-1 counted as 60): 472.9 J/(mol K)
Rotational constants (GHz): 1.070, 0.420, 0.339